Geometry, calculated (gas phase, Å, at the energy minimum)

33
C13H11F3N2O4
F -1.6016 -3.7317 -1.3494
O -3.3059 -0.1458 2.8488
C -2.4443 1.1374 0.5742
H 3.6473 1.9258 0.5315
F -1.5303 -2.9839 0.6609
H 0.4970 0.0811 1.8661
C 2.5893 1.8940 0.7910
C -0.1719 0.5597 1.1628
O -1.2230 -0.6813 3.4700
H -2.6700 2.2127 -1.2653
H 2.4896 1.3725 1.7429
H 1.9251 1.7295 -1.2400
H -3.4729 -0.6243 3.6700
H 2.1676 -0.8199 0.4114
C -0.6118 1.7653 -0.8587
H 2.2369 2.9144 0.9292
C -1.5348 0.5378 1.4439
O 1.9097 -0.6034 -2.8742
N 0.4071 -2.1743 -2.9746
C -1.9751 1.7504 -0.5790
C 0.6994 -1.9179 -1.6677
H 3.3896 -0.2071 -0.7008
C -1.1908 -2.7299 -0.5877
C 0.3068 1.1756 0.0090
H -3.4997 1.1127 0.7981
C 2.3180 -0.2391 -0.4992
C -1.9684 -0.1553 2.6822
F -1.8050 -1.6268 -0.9910
C 1.6364 -0.9426 -1.6105
O 0.1678 -2.6003 -0.6169
C 1.7863 1.1911 -0.2997
H -0.2555 2.2389 -1.7648
N 1.0872 -1.4153 -3.7124

Structure: C[C@@H](Cc1onnc1OC(F)(F)F)c1cccc(C(=O)O)c1

32
C13H8BrF4N3OS2
C 1.0329 3.3979 -1.4159
C -1.3457 -4.1440 0.5972
C 0.8171 1.4269 -3.0301
C 1.3484 -1.0970 0.0218
H 1.7775 -1.8249 0.7079
C -1.4880 -0.1670 2.4032
H -0.7132 -0.2958 -1.6452
F 1.4616 0.2534 -2.9169
F -0.3288 1.1664 -3.6751
H 1.7915 -0.0801 2.4723
H -1.8199 0.2508 -0.4123
N -0.5374 -3.2480 1.0483
C -0.2926 -0.3737 1.7731
C 0.6676 3.7929 -0.1642
H 0.8751 4.7299 0.3233
H 1.4425 -1.4736 -0.9948
C 0.7349 -0.0179 2.6881
S -1.2709 0.4353 3.9840
H 1.5919 4.0081 -2.1062
C -0.1286 -0.8595 0.3492
C -0.8395 -2.1799 0.2255
C 0.5862 2.0796 -1.7060
O -2.1179 -3.7584 -0.4162
C -0.7615 0.1405 -0.6492
S -0.2051 2.5722 0.6541
N 0.3730 0.4235 3.8756
H 1.9068 -0.1644 0.0903
Br -1.5495 -5.8747 1.1963
F -2.6913 -0.3890 1.8911
C -0.1057 1.4884 -0.6766
F 1.5532 2.2006 -3.8319
N -1.7643 -2.4184 -0.6608

Structure: C[C@@](Cc1sccc1C(F)(F)F)(c1noc(Br)n1)c1cnsc1F

24
C6H7ClF5N5
C -0.7059 0.9110 0.5532
N 3.5243 0.7731 -0.0312
H -2.7894 1.2407 0.8449
F -1.8987 -1.8552 0.2646
H -2.3870 0.4979 -0.7074
N 0.1382 -0.0004 -0.1728
C 2.0633 -2.0836 -1.3074
F 1.8545 -1.8758 -2.6000
C -0.5197 2.3519 0.1167
C -2.1624 0.4949 0.3605
H -1.2043 2.9846 0.6759
H 0.4986 2.6787 0.2923
C 1.4971 0.1100 -0.1680
F -3.8824 -1.0401 0.6826
H -0.7466 2.4266 -0.9470
Cl -0.3408 0.8269 2.3468
N 3.6168 -0.3905 -0.5374
N 2.3326 -0.8661 -0.6201
F 3.0668 -2.9154 -1.1669
H -2.3752 -0.9674 1.9803
F 0.9594 -2.6334 -0.8023
N 2.2287 1.1270 0.2192
C -2.5638 -0.8471 0.9175
H -0.2040 -0.9484 -0.1939

Structure: C[C@@](Cl)(CC(F)F)Nc1nnnn1C(F)(F)F